**Computed bonds broken and formed (gas phase, 298.15 K, bond dissociation enthalpies in kJ/mol, ±3 kJ/mol)**

CS(=O)(=O)CCCCC[N+](=O)[O-] + OO -> O=[N+]([O-])CCCO + CS(=O)(=O)CCO
Broken: C-C in CS(=O)(=O)CCCCC[N+](=O)[O-] 372, O-O in OO 210
Formed: C-O in O=[N+]([O-])CCCO 398, C-O in CS(=O)(=O)CCO 397
ΔH = 582 - 795 = -213 kJ/mol

O=C(NC(CO)CO)c1ccccc1 + BrBr -> OCBr + O=C(NC(Br)CO)c1ccccc1
Broken: C-C in O=C(NC(CO)CO)c1ccccc1 344, Br-Br in BrBr 192
Formed: C-Br in OCBr 287, C-Br in O=C(NC(Br)CO)c1ccccc1 278
ΔH = 536 - 565 = -29 kJ/mol